**Enthalpies of isomers, computed (gas phase, 298.15 K)**

**C7H11NOS (±0.2 kcal/mol)**

{"isomer": "C=C(C)/C=N/C(=O)CSC", "delta_h_relative_to_the_lowest_isomer_listed_kcal_per_mol": 0.0}
{"isomer": "C=C(C)/C=N\\C(=O)CSC", "delta_h_relative_to_the_lowest_isomer_listed_kcal_per_mol": 3.9}

**C18H26BrN2OPS (±0.3 kcal/mol)**

{"isomer": "CSc1c(C(=O)CP(C)C)ccc2c1[C@@H](Br)[C@@H](NN)[C@@H]1CCC[C@H]21", "delta_h_relative_to_the_lowest_isomer_listed_kcal_per_mol": 0.0}
{"isomer": "CSc1c(C(=O)CP(C)C)ccc2c1[C@@H](Br)[C@@H](NN)[C@@H]1CCC[C@@H]21", "delta_h_relative_to_the_lowest_isomer_listed_kcal_per_mol": 3.5}
{"isomer": "CSc1c(C(=O)CP(C)C)ccc2c1[C@@H](Br)[C@@H](NN)[C@H]1CCC[C@@H]21", "delta_h_relative_to_the_lowest_isomer_listed_kcal_per_mol": 3.7}
{"isomer": "CSc1c(C(=O)CP(C)C)ccc2c1[C@@H](Br)[C@@H](NN)[C@H]1CCC[C@H]21", "delta_h_relative_to_the_lowest_isomer_listed_kcal_per_mol": 6.1}

**C15H13FS (±0.7 kcal/mol)**

{"isomer": "Fc1ccc(C(=S)CCc2ccccc2)cc1", "delta_h_relative_to_the_lowest_isomer_listed_kcal_per_mol": 0.0}
{"isomer": "Fc1ccc(/C=C(/c2cccs2)C2CC2)cc1", "delta_h_relative_to_the_lowest_isomer_listed_kcal_per_mol": 24.5}

**C6H8BNO3 (±0.2 kcal/mol)**

{"isomer": "OB(O)[N@@]1C[C@H]1c1ccco1", "delta_h_relative_to_the_lowest_isomer_listed_kcal_per_mol": 0.0}
{"isomer": "OB(O)[N@@]1C[C@@H]1c1ccco1", "delta_h_relative_to_the_lowest_isomer_listed_kcal_per_mol": 0.6}

**C7H11BrO2 (±0.2 kcal/mol)**

{"isomer": "C=C[C@@H](CO)OC/C=C/Br", "delta_h_relative_to_the_lowest_isomer_listed_kcal_per_mol": 0.0}
{"isomer": "C=C[C@@H](CO)OC/C=C\\Br", "delta_h_relative_to_the_lowest_isomer_listed_kcal_per_mol": 0.4}

**C10H15N7O2 (±0.8 kcal/mol)**

{"isomer": "O=C(N[C@@H]1CNCO1)c1nc(/C=N/[C@@H]2CCN2)n[nH]1", "delta_h_relative_to_the_lowest_isomer_listed_kcal_per_mol": 0.0}
{"isomer": "NC(=O)c1nnn(C(=O)[C@@H]2NNCC[C@@H]3CC[C@H]32)n1", "delta_h_relative_to_the_lowest_isomer_listed_kcal_per_mol": 25.9}
{"isomer": "CO[C@@]1(/N=N/c2cncnn2)CCN[C@H]1C/C=N/O", "delta_h_relative_to_the_lowest_isomer_listed_kcal_per_mol": 77.0}

**C7H13FO (±0.19 kcal/mol)**

{"isomer": "OC[C@@H]1CCCC[C@H]1F", "delta_h_relative_to_the_lowest_isomer_listed_kcal_per_mol": 0.0}
{"isomer": "OC[C@@H]1CCCC[C@@H]1F", "delta_h_relative_to_the_lowest_isomer_listed_kcal_per_mol": 0.6}

**C9H16N2O (±0.2 kcal/mol)**

{"isomer": "C1CN[C@@H]2N[C@@H]3CCO[C@@H]3[C@@H]2C1", "delta_h_relative_to_the_lowest_isomer_listed_kcal_per_mol": 0.0}
{"isomer": "C1CN[C@@H]2N[C@@H]3CCO[C@@H]3[C@H]2C1", "delta_h_relative_to_the_lowest_isomer_listed_kcal_per_mol": 1.9}
{"isomer": "C1CN[C@@H]2N[C@@H]3CCO[C@H]3[C@@H]2C1", "delta_h_relative_to_the_lowest_isomer_listed_kcal_per_mol": 15.3}
{"isomer": "C1CN[C@@H]2N[C@@H]3CCO[C@H]3[C@H]2C1", "delta_h_relative_to_the_lowest_isomer_listed_kcal_per_mol": 24.1}